Calculated reaction energies (isolated molecules, 298.15 K, machine-learned potential, ±3 kJ/mol)

reaction: type; ΔH (kJ/mol); ΔG (kJ/mol)
NCC(=O)CC(Cl)CS → NCC(=O)C=CCS + Cl: reverse of the addition of hydrogen chloride to the C=C bond; 59.6; 11.5
NCC(O)(O)C=CCS → NCC(=O)C=CCS + O: reverse of the hydration of the carbonyl group; 27.5; -25.2
CC=CC(=O)CN + CS → NCC(=O)C=CCS + C: reverse of the exchange of groups with methane; -11.0; -1.9
NCC(=O)C(Br)C(Br)CS → NCC(=O)C=CCS + BrBr: reverse of the addition of bromine to the C=C bond; 105.8; 53.7
NCC(O)C=CC[N+](=O)[O-] → NCC(=O)C=CC[N+](=O)[O-] + [H][H]: reverse of the hydrogenation of the C=O bond; 66.4; 27.9
NCC(=O)C1CC=CCC1C[N+](=O)[O-] → NCC(=O)C=CC[N+](=O)[O-] + C=CC=C: reverse of the Diels-Alder reaction with 1,3-butadiene; 176.0; 112.0
NCC(=O)C(Cl)CC[N+](=O)[O-] → NCC(=O)C=CC[N+](=O)[O-] + Cl: reverse of the addition of hydrogen chloride to the C=C bond; 55.7; 8.4
NCC=CC(=O)CN + 2 O → NCC(=O)C=CC[N+](=O)[O-] + 3 [H][H]: reverse of the reduction of the nitro group with hydrogen; 441.0; 429.0
NCC(=O)CC(Br)Cc1ccccc1 → NCC(=O)C=CCc1ccccc1 + Br: reverse of the addition of hydrogen bromide to the C=C bond; 68.4; 21.1
CN=C(C=CCc1ccccc1)CN + O → NCC(=O)C=CCc1ccccc1 + CN: reverse of the imine formation with methylamine; -1.8; -8.3
NCC(=O)C=CCc1cccc([N+](=O)[O-])c1 + O → NCC(=O)C=CCc1ccccc1 + O[N+](=O)[O-]: reverse of the nitration of the aromatic ring with nitric acid; 122.0; 113.1
NCC(=O)C(O)CCc1ccccc1 → NCC(=O)C=CCc1ccccc1 + O: reverse of the addition of water to the C=C bond; 46.8; -7.7
NC(Cl)C=CC(=O)CC(=O)O + Cl → NCC=CC(=O)CC(=O)O + ClCl: reverse of the chlorination of a saturated carbon; 135.0; 131.6
N#CC(O)(C=CCN)CC(=O)O → NCC=CC(=O)CC(=O)O + C#N: reverse of the addition of hydrogen cyanide to the carbonyl group; 41.4; -6.8
NCC1CC=CCC1C(=O)CC(=O)O → NCC=CC(=O)CC(=O)O + C=CC=C: reverse of the Diels-Alder reaction with 1,3-butadiene; 168.6; 99.3
NCC=CC(O)(O)CC(=O)O → NCC=CC(=O)CC(=O)O + O: reverse of the hydration of the carbonyl group; 23.7; -26.1
N#CC(O)(C=CCN)CC(F)(F)F → NCC=CC(=O)CC(F)(F)F + C#N: reverse of the addition of hydrogen cyanide to the carbonyl group; 34.3; -19.1
NCC(Cl)CC(=O)CC(F)(F)F → NCC=CC(=O)CC(F)(F)F + Cl: reverse of the addition of hydrogen chloride to the C=C bond; 60.1; 13.3
NCC(Br)CC(=O)CC(F)(F)F → NCC=CC(=O)CC(F)(F)F + Br: reverse of the addition of hydrogen bromide to the C=C bond; 71.6; 22.4
NCC=CC(CC(F)(F)F)=NO + O → NCC=CC(=O)CC(F)(F)F + NO: reverse of the oxime formation; 52.9; 44.2
NCCC(=O)C=CC(N)Cl + Cl → NCC=CC(=O)CCN + ClCl: reverse of the chlorination of a saturated carbon; 132.1; 130.2
NCCC(=O)CC(Br)CN → NCC=CC(=O)CCN + Br: reverse of the addition of hydrogen bromide to the C=C bond; 72.1; 25.9
NCCCC(=O)CCN → NCC=CC(=O)CCN + [H][H]: reverse of the hydrogenation of the C=C bond; 114.2; 74.9
NCC=CC(O)CCN → NCC=CC(=O)CCN + [H][H]: reverse of the hydrogenation of the C=O bond; 45.8; 4.5